Deprotonation enthalpies (calculated, isolated molecules, 298.15 K, ±0.5 kcal/mol):

**CC(C)(O)CC(=O)O**

ion formed: atom, deprotonation enthalpy (kcal/mol)
CC(C)(O)CC(=O)[O-]: O, 334.8
CC(C)(O)[CH-]C(=O)O: C, 360.3

**COc1cscc1C(C)=O**

[CH2-]C(=O)c1cscc1OC: C, 364.6

**OCC=NCC(F)(F)F**

[O-]CC=NCC(F)(F)F: O, 362.3

**CC(=O)N=CC(N)=O**

CC(=O)N=CC([NH-])=O: N, 347.0
[CH2-]C(=O)N=CC(N)=O: C, 351.9

**NCc1cccc(C(=O)NCCl)c1**

NCc1cccc(C(=O)[N-]CCl)c1: N, 342.9
[NH-]Cc1cccc(C(=O)NCCl)c1: N, 378.7

**C#Cc1cccc(C(C)C)n1**

[C-]#Cc1cccc(C(C)C)n1: C, 368.8